## Bond lengths and angles, computed (isolated molecules, atoms numbered as in the SMILES, hydrogens last)

### C[C@H]1C[C@@H]1/C=C\C(F)F

| bond | length (Å) |
| --- | --- |
| C1-C2 | 1.503 |
| C2-C3 | 1.493 |
| C3-C4 | 1.516 |
| C4-C5 | 1.469 |
| C5=C6 | 1.336 |
| C6-C7 | 1.483 |
| C7-F8 | 1.365 |
| C7-F9 | 1.364 |
| C4-C2 | 1.512 |

| angle | value (degrees) |
| --- | --- |
| C1-C2-C3 | 120.0 |
| C1-C2-C4 | 119.2 |
| C3-C2-C4 | 60.6 |
| C2-C3-C4 | 60.3 |
| C3-C4-C5 | 118.0 |
| C3-C4-C2 | 59.1 |
| C5-C4-C2 | 118.3 |
| C4-C5-C6 | 128.1 |
| C5-C6-C7 | 124.9 |
| C6-C7-F8 | 110.1 |
| C6-C7-F9 | 110.0 |
| F8-C7-F9 | 106.1 |

### N#Cc1ccc(C#CCB(O)O)cc1

| bond | length (Å) |
| --- | --- |
| N1#C2 | 1.158 |
| C2-C3 | 1.434 |
| C3:C4 | 1.396 |
| C4:C5 | 1.385 |
| C5:C6 | 1.400 |
| C6-C7 | 1.430 |
| C7#C8 | 1.210 |
| C8-C9 | 1.456 |
| C9-B10 | 1.589 |
| B10-O11 | 1.357 |
| B10-O12 | 1.358 |
| C6:C13 | 1.400 |
| C13:C14 | 1.385 |
| C14:C3 | 1.396 |

| angle | value (degrees) |
| --- | --- |
| N1-C2-C3 | 179.7 |
| C2-C3-C4 | 119.9 |
| C2-C3-C14 | 119.9 |
| C4-C3-C14 | 120.2 |
| C3-C4-C5 | 119.8 |
| C4-C5-C6 | 120.5 |
| C5-C6-C7 | 120.3 |
| C5-C6-C13 | 119.3 |
| C7-C6-C13 | 120.4 |
| C6-C7-C8 | 178.5 |
| C7-C8-C9 | 174.9 |
| C8-C9-B10 | 112.4 |
| C9-B10-O11 | 117.6 |
| C9-B10-O12 | 122.8 |

### N#CC[N@]1C[C@H]1c1ccc(N)cc1

| bond | length (Å) |
| --- | --- |
| N1#C2 | 1.156 |
| C2-C3 | 1.476 |
| C3-N4 | 1.453 |
| N4-C5 | 1.458 |
| C5-C6 | 1.491 |
| C6-C7 | 1.484 |
| C7:C8 | 1.394 |
| C8:C9 | 1.387 |
| C9:C10 | 1.397 |
| C10-N11 | 1.398 |
| C10:C12 | 1.395 |
| C12:C13 | 1.389 |
| C6-N4 | 1.461 |
| C13:C7 | 1.392 |

| angle | value (degrees) |
| --- | --- |
| N1-C2-C3 | 177.2 |
| C2-C3-N4 | 115.2 |
| C3-N4-C5 | 117.9 |
| C3-N4-C6 | 117.7 |
| C5-N4-C6 | 61.4 |
| N4-C5-C6 | 59.4 |
| C5-C6-C7 | 122.6 |
| C5-C6-N4 | 59.2 |
| C7-C6-N4 | 117.7 |
| C6-C7-C8 | 121.6 |
| C6-C7-C13 | 120.0 |
| C8-C7-C13 | 118.4 |
| C7-C8-C9 | 120.8 |
| C8-C9-C10 | 120.7 |

### N#CC[N@]1C[C@@H]1c1ccc(N)cc1

| bond | length (Å) |
| --- | --- |
| N1#C2 | 1.156 |
| C2-C3 | 1.468 |
| C3-N4 | 1.455 |
| N4-C5 | 1.463 |
| C5-C6 | 1.482 |
| C6-C7 | 1.488 |
| C7:C8 | 1.398 |
| C8:C9 | 1.385 |
| C9:C10 | 1.398 |
| C10-N11 | 1.393 |
| C10:C12 | 1.395 |
| C12:C13 | 1.389 |
| C6-N4 | 1.484 |
| C13:C7 | 1.393 |

| angle | value (degrees) |
| --- | --- |
| N1-C2-C3 | 179.4 |
| C2-C3-N4 | 110.0 |
| C3-N4-C5 | 113.8 |
| C3-N4-C6 | 115.9 |
| C5-N4-C6 | 60.4 |
| N4-C5-C6 | 60.5 |
| C5-C6-C7 | 121.7 |
| C5-C6-N4 | 59.1 |
| C7-C6-N4 | 121.3 |
| C6-C7-C8 | 119.3 |
| C6-C7-C13 | 122.8 |
| C8-C7-C13 | 118.0 |
| C7-C8-C9 | 121.2 |
| C8-C9-C10 | 120.5 |

### NC(=S)CC(F)(F)F

| bond | length (Å) |
| --- | --- |
| N1-C2 | 1.342 |
| C2=S3 | 1.640 |
| C2-C4 | 1.514 |
| C4-C5 | 1.509 |
| C5-F6 | 1.331 |
| C5-F7 | 1.350 |
| C5-F8 | 1.334 |

| angle | value (degrees) |
| --- | --- |
| N1-C2-S3 | 123.3 |
| N1-C2-C4 | 115.5 |
| S3-C2-C4 | 121.2 |
| C2-C4-C5 | 114.8 |
| C4-C5-F6 | 112.4 |
| C4-C5-F7 | 112.1 |
| C4-C5-F8 | 110.6 |
| F6-C5-F7 | 107.0 |
| F6-C5-F8 | 107.8 |
| F7-C5-F8 | 106.7 |

### C=C[C@H]1CCCCC[C@H]2[C@@H]1CCCC[C@@H]2S(C)(=O)=O

| bond | length (Å) |
| --- | --- |
| C1=C2 | 1.332 |
| C2-C3 | 1.502 |
| C3-C4 | 1.543 |
| C4-C5 | 1.530 |
| C5-C6 | 1.529 |
| C6-C7 | 1.538 |
| C7-C8 | 1.527 |
| C8-C9 | 1.530 |
| C9-C10 | 1.541 |
| C10-C11 | 1.533 |
| C11-C12 | 1.523 |
| C12-C13 | 1.524 |
| C13-C14 | 1.530 |
| C14-C15 | 1.528 |
| C15-S16 | 1.795 |
| S16-C17 | 1.769 |
| S16=O18 | 1.438 |
| S16=O19 | 1.438 |
| C10-C3 | 1.558 |
| C15-C9 | 1.553 |

| angle | value (degrees) |
| --- | --- |
| C1-C2-C3 | 125.2 |
| C2-C3-C4 | 109.0 |
| C2-C3-C10 | 107.7 |
| C4-C3-C10 | 116.7 |
| C3-C4-C5 | 115.0 |
| C4-C5-C6 | 119.2 |
| C5-C6-C7 | 116.1 |
| C6-C7-C8 | 113.3 |
| C7-C8-C9 | 114.3 |
| C8-C9-C10 | 116.3 |
| C8-C9-C15 | 109.8 |
| C10-C9-C15 | 113.4 |
| C9-C10-C11 | 114.0 |
| C9-C10-C3 | 114.6 |